Conformers, computed (gas phase, atoms numbered as in the SMILES, hydrogens last, ±0.1 kcal/mol)

**CC[C@H]1C[C@H](SC)OC1=O**

| conformer | shape | ΔE (kcal/mol) |
| --- | --- | --- |
| 1 | C1-C2-C3-C4 66°; C4-C5-S6-C7 -175° | 0.00 |
| 2 | C1-C2-C3-C4 -57°; C4-C5-S6-C7 -174° | 0.44 |
| 3 | C1-C2-C3-C4 169°; C4-C5-S6-C7 -175° | 0.63 |
| 4 | C1-C2-C3-C4 -57°; C4-C5-S6-C7 175° | 1.63 |
| 5 | C1-C2-C3-C4 73°; C4-C5-S6-C7 175° | 1.70 |

**CC[C@H]1C[C@@H](SC)OC1=O**

| conformer | shape | ΔE (kcal/mol) |
| --- | --- | --- |
| 1 | C1-C2-C3-C4 65°; C4-C5-S6-C7 -175° | 0.00 |
| 2 | C1-C2-C3-C4 71°; C4-C5-S6-C7 178° | 0.19 |
| 3 | C1-C2-C3-C4 -58°; C4-C5-S6-C7 -175° | 0.40 |
| 4 | C1-C2-C3-C4 168°; C4-C5-S6-C7 -175° | 0.63 |
| 5 | C1-C2-C3-C4 -60°; C4-C5-S6-C7 -179° | 1.09 |

**CC[C@H]1C[C@H]([N+](=O)[O-])C(=O)O1**

| conformer | shape | ΔE (kcal/mol) |
| --- | --- | --- |
| 1 | C1-C2-C3-C4 -180°; C4-C5-N6-O7 -53° | 0.00 |
| 2 | C1-C2-C3-C4 66°; C4-C5-N6-O7 126° | 0.23 |
| 3 | C1-C2-C3-C4 -176°; C4-C5-N6-O7 -47° | 0.78 |
| 4 | C1-C2-C3-C4 -54°; C4-C5-N6-O7 133° | 1.00 |
| 5 | C1-C2-C3-C4 74°; C4-C5-N6-O7 -47° | 1.16 |